Computed positions (Å), displacements from the relaxed shape (Å), forces (eV/Å, ±0.009) and work on the way back, half of force times distance (eV), distorted molecules. Atoms in the order of the SMILES, hydrogens last

**CP(C)C/C(O)=C/Br**

{"atoms": ["C", "P", "C", "C", "C", "O", "C", "Br", "H", "H", "H", "H", "H", "H", "H", "H", "H", "H"],
 "positions": [[1.319, 0.378, 1.379], [-0.474, -0.029, 1.714], [-0.616, -1.592, 1.171], [-1.177, 1.058, 0.253], [-0.557, 0.642, -1.26], [-1.205, -0.576, -1.57], [0.534, 1.185, -1.865], [1.232, 0.446, -3.441], [1.966, -0.422, 2.178], [1.855, 0.224, 0.494], [1.459, 1.378, 1.752], [-0.089, -2.228, 1.81], [-1.547, -2.002, 0.698], [0.087, -2.023, 0.054], [-0.623, 2.019, 0.336], [-2.177, 1.019, 0.132], [-0.816, -0.86, -2.386], [1.116, 1.693, -1.304]],
 "displacements": [[-0.017, 0.087, -0.131], [0.005, -0.086, 0.083], [-0.03, 0.091, 0.111], [-0.152, 0.064, 0.138], [-0.046, 0.126, -0.062], [0.037, -0.074, 0.142], [-0.038, 0.157, -0.072], [0.045, 0.108, -0.003], [0.152, -0.093, -0.089], [0.129, 0.208, -0.035], [-0.132, 0.049, 0.03], [0.142, 0.098, -0.056], [0.075, -0.06, -0.15], [0.076, -0.155, -0.113], [0.099, -0.009, 0.055], [-0.062, 0.047, 0.04], [0.029, -0.094, 0.166], [-0.026, -0.155, 0.09]],
 "forces": [[0.834, -2.658, 4.46], [0.432, 5.064, -0.968], [0.981, -5.382, -6.671], [6.605, -0.582, -2.2], [-1.216, -1.887, 2.908], [0.493, 2.463, -0.096], [-5.167, -4.405, -2.286], [0.033, -0.059, -0.059], [-1.806, 2.447, -1.954], [-0.023, -0.307, -1.795], [0.351, 0.365, 0.229], [0.021, -1.363, 1.479], [0.388, 0.546, 1.455], [-1.453, 1.883, 2.783], [-1.367, -0.111, 0.618], [-3.272, 0.445, -0.058], [0.295, -0.566, -0.945], [3.871, 4.107, 3.097]],
 "work": [[0.415], [0.257], [0.63], [0.672], [0.181], [0.089], [0.165], [0.002], [0.164], [0.002], [0.011], [0.107], [0.111], [0.358], [0.05], [-0.111], [0.048], [0.229]]}

Sum of the work: 3.381 eV. Energy above the relaxed shape: 3.866 eV

**C#CCC/C(CN)=N\C**

{"atoms": ["C", "C", "C", "C", "C", "C", "N", "N", "C", "H", "H", "H", "H", "H", "H", "H", "H", "H", "H", "H", "H"],
 "positions": [[-1.034, -2.543, 1.91], [-1.348, -1.567, 0.899], [-1.86, -0.464, 0.084], [-1.088, 0.723, 0.246], [0.241, 0.668, 0.019], [1.217, 0.568, 1.38], [2.782, 0.455, 1.014], [1.005, 0.665, -1.042], [0.051, 0.331, -2.207], [-0.457, -3.086, 2.349], [-1.657, -0.943, -0.888], [-2.881, -0.372, 0.179], [-1.506, 1.415, -0.46], [-1.094, 1.208, 1.351], [1.206, 1.461, 1.721], [0.97, -0.337, 1.905], [2.922, -0.461, 0.484], [3.052, 1.085, 0.224], [-0.944, 0.77, -2.352], [0.136, -0.458, -2.821], [0.538, 1.067, -2.921]],
 "displacements": [[-0.052, -0.085, 0.161], [0.028, 0.053, -0.078], [-0.025, 0.116, 0.027], [-0.016, -0.019, 0.013], [-0.166, 0.067, 0.078], [-0.084, -0.029, 0.218], [0.067, 0.066, 0.075], [0.063, 0.183, 0.165], [-0.074, -0.152, 0.198], [0.182, 0.114, -0.076], [0.066, -0.004, 0.078], [0.018, 0.035, -0.042], [0.013, -0.077, -0.04], [0.104, 0.12, 0.092], [0.05, -0.09, 0.042], [0.045, -0.169, 0.059], [0.08, 0.055, -0.017], [0.021, 0.035, -0.016], [-0.054, -0.095, -0.075], [0.071, 0.077, -0.03], [-0.089, -0.015, 0.243]],
 "forces": [[-8.951, 14.04, -12.842], [2.517, -7.971, 8.878], [1.118, -4.477, -0.587], [-3.61, 4.087, 3.124], [10.463, -1.092, 0.982], [2.506, -4.531, -6.624], [-1.505, -1.43, -1.221], [-4.594, -2.407, 0.065], [2.123, 6.925, -1.324], [6.4, -6.307, 4.888], [-0.376, 0.841, -0.329], [-2.248, 0.425, 0.355], [-0.403, 0.91, -0.077], [-0.995, -1.097, -2.292], [-0.702, 5.526, 3.623], [-0.313, 0.289, 0.662], [-0.487, 1.253, 1.202], [-0.935, -0.162, 1.067], [-0.257, -0.449, 1.327], [0.653, -3.839, -0.837], [-0.401, -0.535, -0.039]],
 "work": [[1.398], [0.522], [0.282], [-0.01], [0.867], [0.762], [0.143], [0.36], [0.736], [-0.037], [0.027], [0.02], [0.036], [0.223], [0.19], [0.012], [-0.005], [0.021], [0.021], [0.112], [-0.017]]}

Sum of the work: 5.662 eV. Energy above the relaxed shape: 6.442 eV

**C#C/C=C\C(N)=O**

{"atoms": ["C", "C", "C", "C", "C", "N", "O", "H", "H", "H", "H", "H"],
 "positions": [[-1.348, -1.898, -0.933], [-0.845, -1.353, -0.003], [-0.309, -0.737, 1.174], [0.416, 0.41, 1.21], [0.85, 1.306, 0.097], [0.493, 1.011, -1.152], [1.492, 2.28, 0.367], [-1.785, -2.4, -1.778], [-0.441, -1.262, 2.111], [0.779, 0.729, 2.196], [0.705, 1.654, -1.901], [-0.098, 0.193, -1.378]],
 "displacements": [[-0.015, 0.017, 0.008], [-0.002, -0.003, -0.01], [-0.023, -0.007, 0.012], [-0.018, 0.007, 0.001], [0.005, -0.013, -0.011], [0.018, -0.002, 0.006], [-0.009, -0.031, -0.011], [-0.022, 0.015, -0.004], [0.035, -0.016, 0.016], [-0.011, -0.016, 0.026], [-0.039, -0.001, -0.021], [-0.011, -0.018, -0.002]],
 "forces": [[-0.98, -1.159, -1.967], [0.728, 0.92, 1.946], [0.564, 0.51, -0.371], [-0.169, -0.726, 0.532], [-0.775, -0.829, 0.615], [-1.258, -1.517, -1.702], [1.18, 1.649, 0.526], [0.212, 0.258, 0.408], [-0.196, -0.037, -0.089], [-0.147, -0.012, -0.647], [0.096, -0.068, 0.385], [0.747, 1.012, 0.365]],
 "work": [[0.01], [0.012], [0.01], [0.001], [0.0], [0.015], [0.034], [0.001], [0.004], [0.008], [0.006], [0.014]]}

Sum of the work: 0.114 eV. Energy above the relaxed shape: 0.116 eV